Isomers of C9H11NS2 (computed, isolated molecules, 298.15 K, from a machine-learned potential, ±0.02 eV)

| isomer | enthalpy above the lowest of these (eV) |
| --- | --- |
| C=C[C@H](S)N/C=C\c1cccs1 | 1.509 |
| CC[C@]1(S)CSc2cnccc21 | 0.014 |
| Nc1ccc([C@H]2CSCS2)cc1 | 0.000 |